## Enthalpies of isomers (computed, isolated molecules, 298.15 K)

### C9H12N4OS (±3 kJ/mol)

isomer,enthalpy above the lowest of these (kJ/mol)
O=C(Nc1ccccn1)N[C@H]1CSCN1,0
CC(C)(C)c1cc(Cc2nnno2)sn1,256
CN(C)c1cncc(NC(=O)[C@H]2CS2)n1,118

### C11H10ClFN4 (±1.1 kJ/mol)

isomer,enthalpy above the lowest of these (kJ/mol)
N#C[C@H]1NC[C@](F)(/N=C\c2ccncc2)[C@@H]1Cl,36
N#C[C@H]1NC[C@](F)(/N=C/c2ccncc2)[C@@H]1Cl,3
N#C[C@H]1NC[C@](F)(/N=C\c2ccncc2)[C@H]1Cl,41
N#C[C@H]1NC[C@@](F)(/N=C/c2ccncc2)[C@@H]1Cl,0

### C9H11F3OS (±1 kJ/mol)

isomer,enthalpy above the lowest of these (kJ/mol)
C=C[C@H](OC(F)(F)F)S/C=C\C(=C)C,10
C=C[C@H](OC(F)(F)F)S/C=C/C(=C)C,0

### C13H17NO2S2 (±1.2 kJ/mol)

isomer,enthalpy above the lowest of these (kJ/mol)
c1ccc(O[C@]23CCSCS[C@@H]2NCOC3)cc1,3
c1ccc(O[C@]23CCSCS[C@H]2NCOC3)cc1,0

### C11H9N3O3 (±3 kJ/mol)

isomer,enthalpy above the lowest of these (kJ/mol)
CC(=O)c1cc(-c2ccc([N+](=O)[O-])cc2)n[nH]1,156
O=C(O/C=C\CO)c1cccc2ncnnc12,63
N#CCCC(=O)/N=C/c1ccc([N+](=O)[O-])cc1,189
COc1ccnc(-c2ccc([N+](=O)[O-])cc2)n1,139
O=C(Oc1cc[nH]c1/C=N\O)c1ccccn1,59
CC(=O)Nc1onnc1C(=O)c1ccccc1,0

### C7H11N3O2 (±0.9 kJ/mol)

isomer,enthalpy above the lowest of these (kJ/mol)
CC(=O)NC[C@](N)(C#N)[C@@H]1CO1,0
CC(=O)NC[C@](N)(C#N)[C@H]1CO1,3